# Computed electron affinities of radicals (isolated molecules, 298.15 K, machine-learned potential, ±0.02 eV)

radical,anion,electron affinity (eV)
COC[N]S(=O)(=O)CF,COC[N-]S(=O)(=O)CF,3.542
COCNS(=O)(=O)[CH]F,COCNS(=O)(=O)[CH-]F,2.158
CC[C](C(=O)O)C(=O)O,CC[C-](C(=O)O)C(=O)O,3.015
CCC(C([O])=O)C(=O)O,CCC(C(=O)[O-])C(=O)O,4.492